Conformers (calculated, gas phase, atoms numbered as in the SMILES, hydrogens last, ±0.1 kcal/mol)

**C[C@H](CO)C1CCC1**

conformer,shape,ΔE (kcal/mol)
1,C1-C2-C3-O4 61°; C2-C3-O4-H15 179°; C1-C2-C5-C6 -65°,0.00
2,C1-C2-C3-O4 60°; C2-C3-O4-H15 64°; C1-C2-C5-C6 -170°,0.10
3,C1-C2-C3-O4 -61°; C2-C3-O4-H15 -70°; C1-C2-C5-C6 -172°,0.22
4,C1-C2-C3-O4 175°; C2-C3-O4-H15 -65°; C1-C2-C5-C6 53°,1.40
5,C1-C2-C3-O4 64°; C2-C3-O4-H15 -67°; C1-C2-C5-C6 -68°,1.48

**C=C(C)c1cc(B(O)O)n[nH]1**

conformer,shape,ΔE (kcal/mol)
1,C1-C2-C4-C5 -170°; C5-C6-B7-O8 0°; C6-B7-O8-H18 180°; C6-B7-O9-H19 0°,0.00
2,C1-C2-C4-C5 -1°; C5-C6-B7-O8 180°; C6-B7-O8-H18 0°; C6-B7-O9-H19 180°,0.57
3,C1-C2-C4-C5 -170°; C5-C6-B7-O8 0°; C6-B7-O8-H18 0°; C6-B7-O9-H19 0°,2.63

**C=C[C@H]1NCC[C@H]1NC(=O)[C@]12CC[C@]1(N)CCN2**

conformer,shape,ΔE (kcal/mol)
1,C1-C2-C3-N4 -1°; C6-C7-N8-C9 -154°; C7-N8-C9-O10 -1°; N8-C9-C11-C12 -125°; C13-C14-N15-H34 -114°; hydrogen bond N8-H···N18 2.05 Å,0.00
2,C1-C2-C3-N4 -6°; C6-C7-N8-C9 -84°; C7-N8-C9-O10 1°; N8-C9-C11-C12 -124°; C13-C14-N15-H34 -110°,0.77
3,C1-C2-C3-N4 131°; C6-C7-N8-C9 -99°; C7-N8-C9-O10 0°; N8-C9-C11-C12 -119°; C13-C14-N15-H34 -108°,0.96
4,C1-C2-C3-N4 -2°; C6-C7-N8-C9 -149°; C7-N8-C9-O10 10°; N8-C9-C11-C12 -72°; C13-C14-N15-H34 -93°,4.18
5,C1-C2-C3-N4 -2°; C6-C7-N8-C9 -82°; C7-N8-C9-O10 -3°; N8-C9-C11-C12 -85°; C13-C14-N15-H34 -91°,4.91

**C=C[C@H]1NCC[C@H]1NC(=O)[C@@]12CC[C@]1(N)CCN2**

conformer,shape,ΔE (kcal/mol)
1,C1-C2-C3-N4 0°; C6-C7-N8-C9 -158°; C7-N8-C9-O10 6°; N8-C9-C11-C12 -52°; C13-C14-N15-H34 178°; hydrogen bond N8-H···N15 2.08 Å; hydrogen bond N18-H···O10 2.09 Å,0.00
2,C1-C2-C3-N4 128°; C6-C7-N8-C9 -142°; C7-N8-C9-O10 10°; N8-C9-C11-C12 116°; C13-C14-N15-H34 61°; hydrogen bond N15-H···O10 2.26 Å,0.30
3,C1-C2-C3-N4 -2°; C6-C7-N8-C9 -96°; C7-N8-C9-O10 1°; N8-C9-C11-C12 -95°; C13-C14-N15-H34 -172°; hydrogen bond N8-H···N15 1.95 Å,2.24
4,C1-C2-C3-N4 134°; C6-C7-N8-C9 -171°; C7-N8-C9-O10 8°; N8-C9-C11-C12 -68°; C13-C14-N15-H34 -68°; hydrogen bond N8-H···N15 2.00 Å; hydrogen bond N18-H···O10 2.17 Å,2.93
5,C1-C2-C3-N4 2°; C6-C7-N8-C9 55°; C7-N8-C9-O10 -4°; N8-C9-C11-C12 -27°; C13-C14-N15-H34 58°; hydrogen bond N4-H···O10 2.14 Å; hydrogen bond N18-H···O10 2.19 Å,4.06